Computed isomers (gas phase, 298.15 K)

C11H16 (±0.02 eV)

isomer: relative enthalpy (eV)
C#C[C@@H]1CC[C@@H]2CCCC[C@H]21: 0.000
C#C[C@@H]1CC[C@@H]2CC[C@@H]2CC1: 0.975

C7H12N4OS (±0.01 eV)

O[C@@H](c1nnns1)[C@@H]1CCCNC1: 0.035
O[C@@H](c1nnns1)[C@H]1CCCNC1: 0.000

C15H10N6O2 (±0.04 eV)

Cc1c2nccnc2nc2c(/C=N\O)ncc(C#C/C=N\O)c12: 3.766
C=C(CC(=O)c1ccc2ncc3nocc3c2c1)n1ncnn1: 2.021
O=C(Nc1ccncn1)c1cc(O)ccc1C#Cc1nnc[nH]1: 0.000

C7H7F3O3 (±0.02 eV)

O[C@@H](Cc1ccco1)OC(F)(F)F: 0.755
CC(=O)[C@@H]1C[C@H](C(F)(F)F)C(=O)O1: 0.000